Electron affinities of radicals (calculated, isolated molecules, 298.15 K, ±2 kJ/mol)

{"radical": "N[C]1CNC1=O", "anion": "N[C-]1CNC1=O", "electron_affinity_kj_per_mol": 111.3}
{"radical": "[NH]C1CNC1=O", "anion": "[NH-]C1CNC1=O", "electron_affinity_kj_per_mol": 123.4}
{"radical": "NC(=O)[C]1NC(=O)C1C(N)=O", "anion": "NC(=O)[C-]1NC(=O)C1C(N)=O", "electron_affinity_kj_per_mol": 162.9}
{"radical": "NC1NC(=O)[C]1OC(F)(F)F", "anion": "NC1NC(=O)[C-]1OC(F)(F)F", "electron_affinity_kj_per_mol": 216.8}
{"radical": "NC(=O)[C]1C(=O)NC1C(N)=O", "anion": "NC(=O)[C-]1C(=O)NC1C(N)=O", "electron_affinity_kj_per_mol": 293.1}
{"radical": "NC1[N]C(=O)C1OC(F)(F)F", "anion": "NC1[N-]C(=O)C1OC(F)(F)F", "electron_affinity_kj_per_mol": 337.5}
{"radical": "NC(=O)C1[N]C(=O)C1C(N)=O", "anion": "NC(=O)C1[N-]C(=O)C1C(N)=O", "electron_affinity_kj_per_mol": 356.9}
{"radical": "[NH]C(=O)C1NC(=O)C1C(N)=O", "anion": "[NH-]C(=O)C1NC(=O)C1C(N)=O", "electron_affinity_kj_per_mol": 358.7}
{"radical": "[NH]C(=O)C1C(=O)NC1C(N)=O", "anion": "[NH-]C(=O)C1C(=O)NC1C(N)=O", "electron_affinity_kj_per_mol": 359.8}